# Conformers of O/N=C/c1ccccn1, computed (isolated molecules, atoms numbered as in the SMILES, hydrogens last, ±0.4 kJ/mol)

| conformer | shape | energy above the lowest (kJ/mol) |
| --- | --- | --- |
| 1 | H10-O1-N2-C3 180°; N2-C3-C4-C5 0° | 0.00 |
| 2 | H10-O1-N2-C3 180°; N2-C3-C4-C5 179° | 15.05 |